**Geometry and vibrations (computed, isolated molecules, Å, at the energy minimum)**

C[Si](C)(C)OB(O)[C@@H]1C[C@H](CO)CN1C(=O)NC1(C#N)CC1, C13H24BN3O4Si:

Vibrational wavenumbers, cm⁻¹: 14, 22, 28, 35, 48, 57, 74, 80, 103, 104, 122, 143, 144, 154, 163, 164, 170, 185, 195, 209, 219, 225, 238, 263, 273, 281, 287, 308, 317, 372, 398, 415, 460, 510, 540, 554, 576, 578, 620, 627, 670, 676, 696, 700, 704, 741, 756, 776, 776, 778, 782, 839, 871, 872, 875, 882, 891, 912, 919, 951, 955, 963, 991, 994, 1020, 1037, 1071, 1096, 1101, 1111, 1137, 1154, 1165, 1185, 1198, 1205, 1236, 1254, 1276, 1288, 1289, 1290, 1294, 1304, 1307, 1338, 1342, 1353, 1369, 1397, 1416, 1423, 1431, 1454, 1455, 1461, 1462, 1466, 1468, 1469, 1481, 1501, 1503, 1524, 1527, 1542, 1709, 2286, 2970, 3002, 3029, 3029, 3030, 3034, 3038, 3046, 3074, 3086, 3109, 3110, 3113, 3115, 3123, 3124, 3129, 3159, 3171, 3255, 3271, 3536, 3602, 3867
Zero-point energy: 991 kJ/mol
Entropy at 298.15 K (vibrations below 60 cm^-1 counted as 60): 724.3 J/(mol K)
Rotational constants (GHz): 0.317, 0.152, 0.116

46
C[Si](C)(C)OB(O)[C@@H]1C[C@H](CO)CN1C(=O)NC1(C#N)CC1
C 0.4460 -1.5611 1.3512
H -2.9457 0.1940 1.9037
H -2.7248 1.1903 -0.3103
O -1.4862 3.1295 2.3919
C 3.2635 -2.4169 2.2542
C -2.5483 2.1915 2.4944
H 1.9924 2.7011 -2.7805
H 2.4587 1.0380 -3.1484
C -0.8473 0.3073 2.3280
H 0.4797 -0.8572 -4.5511
H 1.1569 -3.3045 4.7734
O -0.5321 0.9950 -2.2341
H -1.0365 -0.3400 3.1850
H 2.2453 -4.8921 2.3267
N 4.3090 -2.1318 1.8484
O 0.8589 -0.8225 -1.7181
N 0.9333 -1.7783 2.6384
N -0.3242 -0.4685 1.1993
H -3.4567 2.5830 2.0285
C 1.9629 -2.7540 2.7992
H 2.8970 -3.8096 4.5113
C -0.9142 2.8817 -4.2634
C 1.9414 -3.5599 4.0786
H -1.1353 -0.2909 -4.9904
H -2.7700 1.9786 3.5449
C 1.8830 1.8922 -3.5044
H -1.7712 3.9578 2.7788
H 0.2701 0.2766 -5.8914
Si 0.0977 1.4237 -3.7117
H 0.5115 -4.3730 2.5864
H -0.8386 3.7005 -3.5469
C 1.5566 -4.2001 2.7837
H 1.0269 -0.9634 3.2226
H -0.1483 1.0950 2.6173
C -1.0510 -0.1810 -0.0651
H -1.2116 1.9659 0.1480
C -2.1364 0.9195 1.7837
H -1.9670 2.6121 -4.3554
H 0.9573 -1.5251 -1.0489
B -0.1681 -0.0085 -1.3923
C -0.0895 0.0053 -4.8975
H -0.5763 3.2512 -5.2328
O 0.7060 -2.3571 0.4485
H 2.3147 2.2280 -4.4487
H -1.7592 -1.0042 -0.2346
C -1.8306 1.0821 0.2996

C[SiH2]C1CCC1, C5H12Si:

Vibrational wavenumbers, cm⁻¹: 58, 109, 129, 169, 266, 292, 485, 526, 664, 684, 732, 745, 790, 886, 890, 912, 927, 940, 954, 971, 1016, 1019, 1094, 1204, 1232, 1253, 1263, 1266, 1282, 1292, 1304, 1468, 1469, 1486, 1489, 1516, 2215, 2221, 3035, 3039, 3046, 3052, 3062, 3107, 3113, 3118, 3122, 3127
Zero-point energy: 407 kJ/mol
Entropy at 298.15 K (vibrations below 60 cm^-1 counted as 60): 366.8 J/(mol K)
Rotational constants (GHz): 6.408, 1.587, 1.383

18
C[SiH2]C1CCC1
H 0.0496 -2.2938 -0.0459
C 0.1257 0.5122 -1.7806
H -1.4685 1.4417 0.7173
C -1.1377 1.3603 -1.5250
H 1.1102 -2.1459 2.7798
H -0.1279 -0.4524 -2.2225
H -0.8941 2.4216 -1.5015
H -0.2348 -1.0103 2.6795
C 0.7908 -1.1933 2.3578
H -1.9977 1.2061 -2.1735
C 0.3128 0.3975 -0.2399
H 1.4208 -0.4102 2.7800
H 0.9356 0.9595 -2.3522
H 2.3000 -1.4800 0.0782
Si 0.9040 -1.2091 0.4947
C -1.1914 0.7765 -0.0978
H 0.9265 1.2316 0.1106
H -1.8238 -0.1121 -0.0590

NC[P@@H]OC(F)(F)F, C2H5F3NOP:

Vibrational wavenumbers, cm⁻¹: 15, 64, 98, 185, 189, 288, 370, 403, 447, 544, 628, 651, 662, 726, 782, 879, 915, 940, 1001, 1116, 1138, 1210, 1260, 1300, 1318, 1388, 1454, 1668, 2398, 3038, 3093, 3502, 3587
Zero-point energy: 223 kJ/mol
Entropy at 298.15 K (vibrations below 60 cm^-1 counted as 60): 393.5 J/(mol K)
Rotational constants (GHz): 3.170, 1.013, 0.921

13
NC[P@@H]OC(F)(F)F
C -0.7083 1.6831 1.2268
H 1.6281 0.0527 -1.1409
P -1.0080 -0.6580 0.0977
H 0.9030 -0.8893 -2.2453
F -0.0980 2.8505 1.1013
C 0.5825 -1.4878 -0.3225
O -0.3928 0.9197 0.1711
F -0.3208 1.1353 2.3826
H 1.1625 -1.5446 0.5996
F -2.0198 1.9071 1.3195
H 0.3230 -2.5164 -0.5850
N 1.4075 -0.9082 -1.3683
H -1.4588 -0.5442 -1.2366

CN(c1csc2c1CCCCC2)c1ncnn1C(F)F, C13H16F2N4S:

Vibrational wavenumbers, cm⁻¹: 36, 45, 54, 78, 97, 109, 111, 131, 161, 177, 191, 223, 252, 266, 315, 326, 338, 357, 382, 398, 423, 465, 481, 494, 518, 550, 600, 617, 648, 659, 716, 734, 753, 776, 790, 811, 838, 851, 893, 900, 914, 937, 972, 975, 1005, 1017, 1060, 1090, 1117, 1118, 1119, 1129, 1153, 1156, 1169, 1196, 1212, 1220, 1233, 1254, 1261, 1296, 1304, 1310, 1331, 1362, 1372, 1384, 1392, 1396, 1401, 1402, 1434, 1450, 1455, 1484, 1486, 1489, 1493, 1494, 1501, 1503, 1524, 1555, 1603, 1615, 3009, 3013, 3016, 3027, 3030, 3032, 3064, 3075, 3077, 3080, 3086, 3122, 3165, 3166, 3258, 3268
Zero-point energy: 756 kJ/mol
Entropy at 298.15 K (vibrations below 60 cm^-1 counted as 60): 568.2 J/(mol K)
Rotational constants (GHz): 0.473, 0.284, 0.254

36
CN(c1csc2c1CCCCC2)c1ncnn1C(F)F
H 0.7654 -3.0322 2.1095
H 1.6123 3.1816 -0.7654
H -0.2523 -0.7748 2.3376
H 2.4729 -1.2543 2.4525
H -2.3524 3.3467 0.6930
C -1.7604 1.3657 -0.8574
F 0.6950 -0.1187 -2.3108
H 3.7706 -1.0555 1.2931
H 2.9319 -3.2392 0.9320
C 2.6887 -1.1618 1.3833
C 2.0269 0.0667 0.8428
H 2.3202 -2.2877 -0.4112
S 2.9469 1.3482 0.1609
N -1.4407 0.6734 -1.9949
H -0.6001 0.2171 -3.7851
C -0.2925 0.6366 -2.8333
C -0.3242 -2.0037 0.5737
H 0.6752 -3.8917 0.5888
C -3.4962 0.4911 -1.6552
N -3.0536 1.2573 -0.6189
H -4.5269 0.2044 -1.7688
N -2.5864 0.1079 -2.5135
H -1.2597 -2.5229 0.7909
C 2.2382 -2.4384 0.6679
C 1.5536 2.2395 -0.2482
C 0.6840 0.3156 0.7636
C 0.8266 -2.9017 1.0237
C -1.4809 2.7964 1.0326
H -1.3531 -0.1908 1.1111
C 0.4233 1.5668 0.1192
H -0.2848 -1.8627 -0.5090
C -0.3678 -0.6345 1.2579
F 0.2087 1.8745 -3.0064
H -1.7899 2.1090 1.8234
H -0.7341 3.4828 1.4203
N -0.8845 2.0890 -0.0997

CNc1nc(Oc2ncnc3ccccc23)cs1, C12H10N4OS:

Vibrational wavenumbers, cm⁻¹: 25, 31, 80, 90, 124, 157, 173, 179, 216, 242, 274, 281, 299, 405, 435, 438, 469, 494, 521, 541, 583, 608, 609, 631, 678, 688, 688, 715, 721, 786, 797, 814, 830, 880, 893, 914, 979, 988, 993, 1010, 1037, 1062, 1094, 1129, 1148, 1156, 1182, 1198, 1215, 1285, 1310, 1330, 1342, 1361, 1417, 1427, 1436, 1444, 1476, 1492, 1498, 1524, 1533, 1572, 1615, 1620, 1628, 1671, 3015, 3086, 3149, 3187, 3188, 3202, 3214, 3219, 3326, 3629
Zero-point energy: 548 kJ/mol
Entropy at 298.15 K (vibrations below 60 cm^-1 counted as 60): 511.3 J/(mol K)
Rotational constants (GHz): 1.122, 0.179, 0.155

28
CNc1nc(Oc2ncnc3ccccc23)cs1
H -4.1175 2.1551 -1.5401
N 1.1939 -1.4846 -1.4146
H 4.7724 -2.7626 -2.4332
H -4.8938 3.4921 0.3932
C 1.9708 -1.1067 0.7536
H -2.0525 0.7997 -1.3640
C 4.0061 -3.5414 -2.4693
H 0.2178 1.4094 3.9244
H -3.6104 3.4824 2.5182
C 2.2645 -2.2259 -1.3881
C -3.5500 2.1428 -0.6209
C -2.4053 1.3889 -0.5310
N 0.1816 0.6460 2.0039
C -3.2894 2.9070 1.6624
C -1.6759 1.3841 0.6756
N -1.4206 2.1496 2.9640
O -0.0786 -0.0751 -0.1814
H 2.0337 -0.7222 1.7503
H 4.1575 -4.2162 -1.6271
C -2.1111 2.1404 1.7797
H 2.2388 -2.7442 -3.3045
C 1.0397 -0.8663 -0.2061
C -3.9911 2.9043 0.4817
H 4.1267 -4.1159 -3.3825
S 3.1499 -2.1927 0.1053
N 2.6631 -3.0061 -2.4313
C -0.3437 1.4185 2.9997
C -0.4764 0.6393 0.8823

CN[C@@H]1CNCSC1, C5H12N2S:

Vibrational wavenumbers, cm⁻¹: 78, 130, 186, 211, 245, 337, 349, 371, 432, 455, 541, 686, 747, 777, 789, 855, 875, 927, 986, 1026, 1087, 1118, 1136, 1152, 1164, 1179, 1194, 1264, 1275, 1308, 1331, 1344, 1369, 1396, 1460, 1467, 1471, 1489, 1493, 1504, 1508, 1530, 2990, 3010, 3017, 3036, 3051, 3079, 3106, 3108, 3124, 3124, 3514, 3524
Zero-point energy: 466 kJ/mol
Entropy at 298.15 K (vibrations below 60 cm^-1 counted as 60): 378.5 J/(mol K)
Rotational constants (GHz): 3.004, 1.184, 0.909

20
CN[C@@H]1CNCSC1
H -1.5158 -1.4688 -0.3485
C -0.0701 0.7035 -1.0158
C 0.2613 2.3652 1.0765
C 0.1922 -0.4192 -0.0100
H 0.9583 -2.5981 -1.4258
C -0.1934 0.0122 1.4049
H 0.0064 -0.8129 2.0861
H -1.1378 0.9428 -1.0272
H 1.4589 1.0372 2.0077
H -1.2733 0.1955 1.4298
H -0.6651 -3.2361 -1.6547
H -0.1952 -1.7254 -2.4419
H 0.2195 0.4083 -2.0229
N -0.5207 -1.6525 -0.3098
N 0.4665 1.2096 1.9083
S 0.8697 2.2005 -0.6363
C -0.0903 -2.3212 -1.5283
H -0.8072 2.5812 1.0364
H 1.2620 -0.6487 -0.0256
H 0.7741 3.2272 1.4970